**Computed proton affinities of FC(F)c1cscn1 (gas phase, 298.15 K, ±0.5 kcal/mol)**

ion formed: atom, proton affinity (kcal/mol)
- FC(F)c1csc[nH+]1: N, 209.3